**Calculated reaction energies (gas phase, 298.15 K, ±0.03 eV)**

reaction	ΔH (eV)
CSC1CCCC(O)O1 -> CSC1CCC=CO1 + O	0.567
CSC1CCCC(O)O1 -> CSC1CCCC(=O)O1 + [H][H]	0.329
CSC1CCCC(O)O1 + OO -> CS(=O)C1CCCC(O)O1 + O	-2.230
CSC1CCCC(O)O1 + ClCl -> CSC1(Cl)CCCC(O)O1 + Cl	-1.397
C=CCC(C=C)=NO + [H][H] -> C=CCC(C=C)NO	-0.398
C=CCC(C=C)=NO + ClCl -> C=CC(=NO)C(Cl)C=C + Cl	-1.128
C=CCC(C=C)=NO + [H][H] -> C=CC(CCC)=NO	-1.333
C=CCC(C=C)=NO + Br -> C=CCC(=NO)C(C)Br	-0.712
CN(C=CCO)CC=O + Cl -> CN(CC=O)CC(Cl)CO	-0.543
CN(C=CCO)CC=O + Cl -> CN(CC=O)C(Cl)CCO	-0.713
CN(C=CCO)CC=O + C=CC=C -> CN(CC=O)C1CC=CCC1CO	-1.605
CN(C=CCO)CC=O + O -> CN(CC=O)CC(O)CO	-0.418
ONC1CCCCCC1 + ClCl -> ONC1(Cl)CCCCCC1 + Cl	-1.564
ONC1CCCCCC1 + ClCl -> ONC1CCCC(Cl)CC1 + Cl	-1.400
C=CC(Cl)S(C)=O + BrBr -> CS(=O)C(Cl)C(Br)CBr	-1.213
C=CC(Cl)S(C)=O + Br -> CS(=O)C(Cl)CCBr	-0.784
C=CC(Cl)S(C)=O + C -> C=C + CC(Cl)S(C)=O	0.150
C=CC(Cl)S(C)=O + C=CC=C -> CS(=O)C(Cl)C1CC=CCC1	-1.787
Brc1cc[nH]n1 + ClCl -> Clc1c[nH]nc1Br + Cl	-1.075
Brc1cc[nH]n1 + O[N+](=O)[O-] -> O=[N+]([O-])c1c[nH]nc1Br + O	-1.036
Brc1cc[nH]n1 + O[N+](=O)[O-] -> O=[N+]([O-])c1cc(Br)n[nH]1 + O	-1.079
Brc1cc[nH]n1 + Cl -> Clc1cc[nH]n1 + Br	0.037
COC=CC(=O)OC + C -> C=COC + COC(C)=O	0.280
COC=CC(=O)OC + Cl -> COC(=O)CC(Cl)OC	-0.526
COC=CC(=O)OC + Br -> COCC(Br)C(=O)OC	-0.276
COC=CC(=O)OC + ClCl -> COC(=O)C=COCCl + Cl	-1.231